## Enthalpies of isomers, computed (gas phase, 298.15 K, machine-learned potential, ±0.3 kcal/mol)

### C8H9NO2

isomer,enthalpy above the lowest of these (kcal/mol)
COC(=O)/C=C\C=C/CC#N,4.2
COC(=O)/C=C/C=C/CC#N,0.0
COC(=O)/C=C/C=C\CC#N,2.2
COC(=O)/C=C\C=C\CC#N,1.9

### C7H5FO

isomer,enthalpy above the lowest of these (kcal/mol)
FC1=C[C@H]1c1ccco1,77.7
O=Cc1cccc(F)c1,0.6
O=Cc1ccccc1F,1.9
O=Cc1ccc(F)cc1,0.0
C#Cc1ccc(CF)o1,54.1
FC=C=Cc1ccco1,54.9